## Deprotonation enthalpies of COCOC(=O)C(O)OC (calculated, gas phase, 298.15 K, ±0.5 kcal/mol)

ion formed,atom,deprotonation enthalpy (kcal/mol)
COCOC(=O)C([O-])OC,O,355.1
COCOC(=O)[C-](O)OC,C,371.1